Conformers of COc1ccc(C[C@H](N)S)cc1, computed (isolated molecules, atoms numbered as in the SMILES, hydrogens last, machine-learned potential, ±0.4 kJ/mol)

| conformer | shape | energy above the lowest (kJ/mol) |
| --- | --- | --- |
| 1 | C1-O2-C3-C4 0°; C5-C6-C7-C8 -85°; C6-C7-C8-N9 62°; C7-C8-N9-H21 -179°; C7-C8-S10-H23 60° | 0.00 |
| 2 | C1-O2-C3-C4 0°; C5-C6-C7-C8 74°; C6-C7-C8-N9 -174°; C7-C8-N9-H21 179°; C7-C8-S10-H23 -56° | 3.30 |
| 3 | C1-O2-C3-C4 1°; C5-C6-C7-C8 101°; C6-C7-C8-N9 -62°; C7-C8-N9-H21 180°; C7-C8-S10-H23 66° | 3.94 |
| 4 | C1-O2-C3-C4 1°; C5-C6-C7-C8 92°; C6-C7-C8-N9 55°; C7-C8-N9-H21 179°; C7-C8-S10-H23 -65° | 5.85 |
| 5 | C1-O2-C3-C4 -179°; C5-C6-C7-C8 -75°; C6-C7-C8-N9 -60°; C7-C8-N9-H21 -62°; C7-C8-S10-H23 177° | 7.04 |